Enthalpies of isomers, calculated (gas phase, 298.15 K)

C8H9N3O (±2 kJ/mol):

isomer: enthalpy above the lowest of these (kJ/mol)
Nc1nc2ccc(CO)cc2[nH]1: 0
NC(=O)/C=N/Cc1ccncc1: 64
CCOc1ccc2nn[nH]c2c1: 153
C#C[C@@H]1C[C@@H](NC(C)=O)N1C#N: 306

C9H10O4 (±2 kJ/mol):

O=C(OCO)[C@@H](O)c1ccccc1: 0
O=C(OCCO)c1cccc(O)c1: 1
O=C(OCc1ccccc1)C(O)O: 6
COc1cccc(C(=O)OCO)c1: 21
COCOC(=O)c1cccc(O)c1: 30
C=C/C=C(/C(C)=O)C(=O)CC(=O)O: 68
C=C/C=C(\OC(C)=O)C(=O)C(C)=O: 113
C=C/C=C(/C(=O)C(=O)OC)[C@@H]1CO1: 262

C7H17ClOSSi (±2 kJ/mol):

C[S@@](=O)CC[C@H](Cl)[Si](C)(C)C: 0
C[S@@](=O)[C@@H](Cl)CC[Si](C)(C)C: 5

C12H13NO4 (±1.1 kJ/mol):

O=CC[C@@H](C[C@@H]1CO1)c1ccc([N+](=O)[O-])cc1: 0
O=CC[C@@H](C[C@H]1CO1)c1ccc([N+](=O)[O-])cc1: 0

C7H11BF3NO3 (±1 kJ/mol):

O/N=C/[C@@H]1C[C@@H](C(F)(F)F)[C@H](B(O)O)C1: 0
O/N=C/[C@H]1C[C@@H](C(F)(F)F)[C@H](B(O)O)C1: 0
O/N=C/[C@@H]1C[C@H](B(O)O)[C@H](C(F)(F)F)C1: 6
O/N=C/[C@@H]1C[C@@H](B(O)O)[C@@H](C(F)(F)F)C1: 8

C10H14O2 (±0.9 kJ/mol):

C#C[C@@H]1CC[C@H](C(C)=O)[C@H]1OC: 0
C#C[C@@H]1CC[C@@H](C(C)=O)[C@H]1OC: 2
C#C[C@@H]1CC[C@@H](C(C)=O)[C@@H]1OC: 2
C#C[C@@H]1CC[C@H](C(C)=O)[C@@H]1OC: 8

C4H6BrClO (±0.7 kJ/mol):

Cl[C@@H]1CO[C@@H](Br)C1: 0
Cl[C@@H]1CO[C@H](Br)C1: 4

C7H10N2 (±1.7 kJ/mol):

CCc1cncnc1C: 0
NCCc1ccncc1: 25
c1cc(C2CCC2)[nH]n1: 130
N#CC/N=C/CC1CC1: 185